**Electron affinities of radicals (computed, isolated molecules, 298.15 K, machine-learned potential, ±0.5 kcal/mol)**

| radical | anion | electron affinity (kcal/mol) |
| --- | --- | --- |
| CCC[N]CC(C)=O | CCC[N-]CC(C)=O | 29.8 |
| CCCN[CH]C(C)=O | CCCN[CH-]C(C)=O | 25.1 |
| [CH2]C(=O)CNCCC | [CH2-]C(=O)CNCCC | 47.4 |
| CCC[N]CC(F)(F)F | CCC[N-]CC(F)(F)F | 31.7 |
| CCC[N]CC(N)=O | CCC[N-]CC(N)=O | 32.2 |
| CCCN[CH]C(N)=O | CCCN[CH-]C(N)=O | 25.9 |
| CCCNCC([NH])=O | CCCNCC([NH-])=O | 69.5 |